Computed conformers of C[C@H](Oc1nn[nH]c1Oc1cccc(O)c1NN)O[C@@H](C)C(N)=O (gas phase, atoms numbered as in the SMILES, hydrogens last, from a machine-learned potential, ±0.1 kcal/mol)

| conformer | shape | relative energy (kcal/mol) |
| --- | --- | --- |
| 1 | C1-C2-O3-C4 162°; C2-O3-C4-N5 -42°; N7-C8-O9-C10 -32°; C8-O9-C10-C11 -112°; C13-C14-O15-H33 0°; hydrogen bond N18-H···O24 2.05 Å | 0.00 |
| 2 | C1-C2-O3-C4 178°; C2-O3-C4-N5 -17°; N7-C8-O9-C10 147°; C8-O9-C10-C11 129°; C13-C14-O15-H33 -159°; hydrogen bond N18-H···O19 2.07 Å; hydrogen bond N23-H···N5 2.00 Å | 1.20 |
| 3 | C1-C2-O3-C4 -54°; C2-O3-C4-N5 -88°; N7-C8-O9-C10 -142°; C8-O9-C10-C11 36°; C13-C14-O15-H33 -164°; hydrogen bond N23-H···N5 2.05 Å | 2.14 |
| 4 | C1-C2-O3-C4 84°; C2-O3-C4-N5 -9°; N7-C8-O9-C10 -74°; C8-O9-C10-C11 118°; C13-C14-O15-H33 165° | 4.66 |
| 5 | C1-C2-O3-C4 89°; C2-O3-C4-N5 -9°; N7-C8-O9-C10 -120°; C8-O9-C10-C11 56°; C13-C14-O15-H33 -3° | 6.58 |